Bond lengths and angles (computed, isolated molecules, atoms numbered as in the SMILES, hydrogens last)

O=[N+]([O-])[C@@H]1CCC=C1C(F)(F)F

{"bond": "O1=N2", "length_angstrom": 1.221}
{"bond": "N2-O3", "length_angstrom": 1.218}
{"bond": "N2-C4", "length_angstrom": 1.516}
{"bond": "C4-C5", "length_angstrom": 1.534}
{"bond": "C5-C6", "length_angstrom": 1.539}
{"bond": "C6-C7", "length_angstrom": 1.499}
{"bond": "C7=C8", "length_angstrom": 1.332}
{"bond": "C8-C9", "length_angstrom": 1.488}
{"bond": "C9-F10", "length_angstrom": 1.341}
{"bond": "C9-F11", "length_angstrom": 1.333}
{"bond": "C9-F12", "length_angstrom": 1.338}
{"bond": "C8-C4", "length_angstrom": 1.501}

{"angle": "O1-N2-O3", "value_degrees": 125.8}
{"angle": "O1-N2-C4", "value_degrees": 116.8}
{"angle": "O3-N2-C4", "value_degrees": 117.4}
{"angle": "N2-C4-C5", "value_degrees": 109.9}
{"angle": "N2-C4-C8", "value_degrees": 109.9}
{"angle": "C5-C4-C8", "value_degrees": 102.9}
{"angle": "C4-C5-C6", "value_degrees": 105.8}
{"angle": "C5-C6-C7", "value_degrees": 103.0}
{"angle": "C6-C7-C8", "value_degrees": 111.9}
{"angle": "C7-C8-C9", "value_degrees": 126.2}
{"angle": "C7-C8-C4", "value_degrees": 111.9}
{"angle": "C9-C8-C4", "value_degrees": 121.8}
{"angle": "C8-C9-F10", "value_degrees": 111.1}
{"angle": "C8-C9-F11", "value_degrees": 112.1}

O=[N+]([O-])c1ccc(C2=CCC[C@@H]2[C@@H]2CO2)cc1

{"bond": "O1=N2", "length_angstrom": 1.222}
{"bond": "N2-O3", "length_angstrom": 1.222}
{"bond": "N2-C4", "length_angstrom": 1.466}
{"bond": "C4:C5", "length_angstrom": 1.387}
{"bond": "C5:C6", "length_angstrom": 1.385}
{"bond": "C6:C7", "length_angstrom": 1.401}
{"bond": "C7-C8", "length_angstrom": 1.470}
{"bond": "C8=C9", "length_angstrom": 1.341}
{"bond": "C9-C10", "length_angstrom": 1.502}
{"bond": "C10-C11", "length_angstrom": 1.539}
{"bond": "C11-C12", "length_angstrom": 1.540}
{"bond": "C12-C13", "length_angstrom": 1.507}
{"bond": "C13-C14", "length_angstrom": 1.460}
{"bond": "C14-O15", "length_angstrom": 1.432}
{"bond": "C7:C16", "length_angstrom": 1.399}
{"bond": "C16:C17", "length_angstrom": 1.387}
{"bond": "C17:C4", "length_angstrom": 1.385}
{"bond": "C12-C8", "length_angstrom": 1.518}
{"bond": "O15-C13", "length_angstrom": 1.428}

{"angle": "O1-N2-O3", "value_degrees": 124.8}
{"angle": "O1-N2-C4", "value_degrees": 117.6}
{"angle": "O3-N2-C4", "value_degrees": 117.6}
{"angle": "N2-C4-C5", "value_degrees": 118.9}
{"angle": "N2-C4-C17", "value_degrees": 119.0}
{"angle": "C5-C4-C17", "value_degrees": 122.1}
{"angle": "C4-C5-C6", "value_degrees": 118.6}
{"angle": "C5-C6-C7", "value_degrees": 121.2}
{"angle": "C6-C7-C8", "value_degrees": 120.8}
{"angle": "C6-C7-C16", "value_degrees": 118.5}
{"angle": "C8-C7-C16", "value_degrees": 120.7}
{"angle": "C7-C8-C9", "value_degrees": 126.1}
{"angle": "C7-C8-C12", "value_degrees": 123.1}
{"angle": "C9-C8-C12", "value_degrees": 110.6}

O=[N+]([O-])c1ccc([C@@H]2CCC=C2CF)cc1

{"bond": "O1=N2", "length_angstrom": 1.223}
{"bond": "N2-O3", "length_angstrom": 1.222}
{"bond": "N2-C4", "length_angstrom": 1.467}
{"bond": "C4:C5", "length_angstrom": 1.388}
{"bond": "C5:C6", "length_angstrom": 1.386}
{"bond": "C6:C7", "length_angstrom": 1.398}
{"bond": "C7-C8", "length_angstrom": 1.510}
{"bond": "C8-C9", "length_angstrom": 1.550}
{"bond": "C9-C10", "length_angstrom": 1.543}
{"bond": "C10-C11", "length_angstrom": 1.502}
{"bond": "C11=C12", "length_angstrom": 1.334}
{"bond": "C12-C13", "length_angstrom": 1.485}
{"bond": "C13-F14", "length_angstrom": 1.394}
{"bond": "C7:C15", "length_angstrom": 1.394}
{"bond": "C15:C16", "length_angstrom": 1.390}
{"bond": "C16:C4", "length_angstrom": 1.384}
{"bond": "C12-C8", "length_angstrom": 1.515}

{"angle": "O1-N2-O3", "value_degrees": 124.7}
{"angle": "O1-N2-C4", "value_degrees": 117.6}
{"angle": "O3-N2-C4", "value_degrees": 117.7}
{"angle": "N2-C4-C5", "value_degrees": 118.8}
{"angle": "N2-C4-C16", "value_degrees": 119.0}
{"angle": "C5-C4-C16", "value_degrees": 122.2}
{"angle": "C4-C5-C6", "value_degrees": 118.5}
{"angle": "C5-C6-C7", "value_degrees": 121.0}
{"angle": "C6-C7-C8", "value_degrees": 120.5}
{"angle": "C6-C7-C15", "value_degrees": 118.8}
{"angle": "C8-C7-C15", "value_degrees": 120.6}
{"angle": "C7-C8-C9", "value_degrees": 114.7}
{"angle": "C7-C8-C12", "value_degrees": 110.8}
{"angle": "C9-C8-C12", "value_degrees": 102.6}